Calculated reaction enthalpies from bond strengths (gas phase, 298.15 K, bond dissociation enthalpies in kcal/mol, ±0.5 kcal/mol)

CC(=O)NCN=CCN + [H][H] → CNC(C)=O + N=CCN: ΔH -10.0 kcal/mol
  broken: C-N in CC(=O)NCN=CCN 70.0, H-H in [H][H] 104.1
  formed: C-H in CNC(C)=O 93.7, N-H in N=CCN 90.4